Relaxed molecules: calculated positions (Å); atoms in the order of the SMILES, hydrogens last

atom x y z
N1 4.369 -1.633 0.166
C2 3.029 -1.485 -0.199
C3 2.674 -0.693 -1.293
C4 1.351 -0.594 -1.691
C5 0.342 -1.285 -1.019
C6 -1.096 -1.139 -1.453
C7 -1.573 0.264 -1.158
O8 -1.710 1.081 -2.075
C9 -1.816 0.627 0.227
C10 -2.205 1.880 0.571
O11 -2.381 2.856 -0.337
B12 -2.489 2.355 2.048
O13 -2.373 1.465 3.063
O14 -2.842 3.643 2.279
C15 0.701 -2.071 0.073
C16 2.025 -2.176 0.480
H17 4.510 -1.892 1.128
H18 4.955 -0.857 -0.094
H19 3.442 -0.155 -1.835
H20 1.093 0.032 -2.537
H21 -1.203 -1.308 -2.523
H22 -1.719 -1.854 -0.915
H23 -1.679 -0.106 1.007
H24 -2.176 2.457 -1.217
H25 -2.567 1.864 3.914
H26 -2.881 4.139 1.456
H27 -0.063 -2.616 0.613
H28 2.283 -2.799 1.326

Bonds of each atom but hydrogen, with their lengths:
N1: C2 1.397, H17 1.006, H18 1.007
C2: N1 1.397, C3 1.396, C16 1.395
C3: C2 1.396, C4 1.385, H19 1.083
C4: C3 1.385, C5 1.395, H20 1.084
C5: C4 1.395, C6 1.509, C15 1.393
C6: C5 1.509, C7 1.511, H21 1.089, H22 1.090
C7: C6 1.511, O8 1.236, C9 1.452
O8: C7 1.236
C9: C7 1.452, C10 1.356, H23 1.079
C10: C9 1.356, O11 1.345, B12 1.577
O11: C10 1.345, H24 0.988
B12: C10 1.577, O13 1.355, O14 1.355
O13: B12 1.355, H25 0.960
O14: B12 1.355, H26 0.962
C15: C5 1.393, C16 1.389, H27 1.083
C16: C2 1.395, C15 1.389, H28 1.082

Double bonds: C7=O8, C9=C10
Aromatic bonds: C2:C3, C2:C16, C3:C4, C4:C5, C5:C15, C15:C16

SMILES: Nc1ccc(CC(=O)/C=C(\O)B(O)O)cc1

atom x y z
O1 0.576 0.715 0.814
C2 -0.364 0.308 0.147
C3 -0.376 -1.065 -0.405
C4 0.734 -1.791 -0.596
C5 2.155 -1.369 -0.335
O6 3.024 -2.024 -1.237
C7 2.537 -1.689 1.096
C8 3.929 -1.920 1.460
O9 3.024 -3.026 1.272
C10 -1.538 1.187 -0.116
C11 -2.452 0.925 -1.138
C12 -3.516 1.785 -1.374
C13 -3.653 2.897 -0.562
F14 -4.682 3.727 -0.777
C15 -2.766 3.187 0.462
C16 -1.702 2.327 0.675
H17 -1.333 -1.498 -0.660
H18 0.631 -2.793 -0.996
H19 2.266 -0.298 -0.491
H20 3.193 -2.895 -0.856
H21 1.840 -1.352 1.852
H22 4.691 -1.831 0.700
H23 4.238 -1.767 2.485
H24 -2.327 0.061 -1.775
H25 -4.228 1.609 -2.166
H26 -2.917 4.070 1.064
H27 -0.980 2.522 1.455

Bonds of each atom but hydrogen, with their lengths:
O1: C2 1.222
C2: O1 1.222, C3 1.480, C10 1.490
C3: C2 1.480, C4 1.340, H17 1.081
C4: C3 1.340, C5 1.505, H18 1.084
C5: C4 1.505, O6 1.413, C7 1.515, H19 1.088
O6: C5 1.413, H20 0.966
C7: C5 1.515, C8 1.457, O9 1.434, H21 1.082
C8: C7 1.457, O9 1.441, H22 1.080, H23 1.081
O9: C7 1.434, C8 1.441
C10: C2 1.490, C11 1.396, C16 1.397
C11: C10 1.396, C12 1.388, H24 1.081
C12: C11 1.388, C13 1.384, H25 1.079
C13: C12 1.384, F14 1.339, C15 1.385
F14: C13 1.339
C15: C13 1.385, C16 1.385, H26 1.079
C16: C10 1.397, C15 1.385, H27 1.081

Double bonds: O1=C2, C3=C4
Aromatic bonds: C10:C11, C10:C16, C11:C12, C12:C13, C13:C15, C15:C16

SMILES: O=C(/C=C\[C@H](O)[C@@H]1CO1)c1ccc(F)cc1

atom x y z
C1 -2.415 -0.334 -0.310
C2 -1.327 -0.470 -1.072
C3 -1.123 -1.681 -1.936
C4 -0.254 0.591 -1.077
C5 -0.004 1.135 -2.481
C6 0.699 2.465 -2.500
O7 0.982 3.106 -1.517
C8 1.063 0.088 -0.456
C9 0.935 -0.158 1.019
C10 0.717 -1.432 1.534
C11 0.555 -1.641 2.900
C12 0.611 -0.552 3.758
Cl13 0.417 -0.796 5.462
C14 0.824 0.732 3.273
C15 0.983 0.919 1.906
H16 -2.553 0.533 0.321
H17 -3.187 -1.091 -0.295
H18 -0.987 -1.406 -2.984
H19 -1.977 -2.350 -1.871
H20 -0.234 -2.239 -1.636
H21 -0.602 1.425 -0.463
H22 0.584 0.442 -3.092
H23 -0.946 1.277 -3.022
H24 0.943 2.854 -3.505
H25 1.833 0.841 -0.629
H26 1.384 -0.825 -0.964
H27 0.672 -2.281 0.863
H28 0.388 -2.631 3.296
H29 0.869 1.565 3.958
H30 1.152 1.917 1.519

Bonds of each atom but hydrogen, with their lengths:
C1: C2 1.335, H16 1.081, H17 1.081
C2: C1 1.335, C3 1.502, C4 1.509
C3: C2 1.502, H18 1.092, H19 1.087, H20 1.092
C4: C2 1.509, C5 1.526, C8 1.540, H21 1.093
C5: C4 1.526, C6 1.504, H22 1.095, H23 1.096
C6: C5 1.504, O7 1.207, H24 1.105
O7: C6 1.207
C8: C4 1.540, C9 1.501, H25 1.091, H26 1.093
C9: C8 1.501, C10 1.391, C15 1.396
C10: C9 1.391, C11 1.391, H27 1.083
C11: C10 1.391, C12 1.388, H28 1.079
C12: C11 1.388, Cl13 1.732, C14 1.389
Cl13: C12 1.732
C14: C12 1.389, C15 1.389, H29 1.079
C15: C9 1.396, C14 1.389, H30 1.084

Double bonds: C1=C2, C6=O7
Aromatic bonds: C9:C10, C9:C15, C10:C11, C11:C12, C12:C14, C14:C15

SMILES: C=C(C)[C@H](CC=O)Cc1ccc(Cl)cc1